# Proton affinities, computed (isolated molecules, 298.15 K, from a machine-learned potential, ±0.02 eV)

## C=CSC(C=C)CF

ion formed	atom	proton affinity (eV)
C=C[SH+]C(C=C)CF	S	8.633

## C=COCC=CC(F)F

ion formed	atom	proton affinity (eV)
C=C[OH+]CC=CC(F)F	O	8.090